Conformers of CO[C@@H]1O[C@@H]2CS[C@@H]3CCCO[C@@H]3[C@H]2[C@@H]1C(N)=O, calculated (isolated molecules, atoms numbered as in the SMILES, hydrogens last, ±0.1 kcal/mol)

conformer	shape	energy above the lowest (kcal/mol)
1	C1-O2-C3-O4 -75°; C14-C15-C16-N17 31°; C15-C16-N17-H36 170°; O4 on C5 equatorial; C9 on C8 axial; O12 on C13 equatorial; C15 on C14 equatorial; S7 on C8 equatorial; C14 on C13 axial; hydrogen bond N17-H···O12 1.87 Å	0.00
2	C1-O2-C3-O4 -71°; C14-C15-C16-N17 8°; C15-C16-N17-H36 179°; hydrogen bond N17-H···O12 1.96 Å	0.45
3	C1-O2-C3-O4 -65°; C14-C15-C16-N17 -87°; C15-C16-N17-H36 -2°; hydrogen bond N17-H···O2 1.98 Å	2.01
4	C1-O2-C3-O4 -70°; C14-C15-C16-N17 3°; C15-C16-N17-H36 174°; hydrogen bond N17-H···O12 1.92 Å	3.05